**Electron affinities of radicals, calculated (isolated molecules, 298.15 K, from a machine-learned potential, ±2 kJ/mol)**

{"radical": "CC([NH])c1ccc(C(F)(F)F)cc1", "anion": "CC([NH-])c1ccc(C(F)(F)F)cc1", "electron_affinity_kj_per_mol": 139.2}
{"radical": "CS(=O)(=O)CNC(=O)O[CH]C#N", "anion": "CS(=O)(=O)CNC(=O)O[CH-]C#N", "electron_affinity_kj_per_mol": 197.2}
{"radical": "CS(=O)(=O)[CH]NC(=O)OCC#N", "anion": "CS(=O)(=O)[CH-]NC(=O)OCC#N", "electron_affinity_kj_per_mol": 221.6}
{"radical": "N#C[CH]NS(=O)(=O)c1cccc(CO)c1", "anion": "N#C[CH-]NS(=O)(=O)c1cccc(CO)c1", "electron_affinity_kj_per_mol": 243.1}
{"radical": "[CH2]S(=O)(=O)CNC(=O)OCC#N", "anion": "[CH2-]S(=O)(=O)CNC(=O)OCC#N", "electron_affinity_kj_per_mol": 266.8}
{"radical": "N#CCNS(=O)(=O)c1cccc(C[O])c1", "anion": "N#CCNS(=O)(=O)c1cccc(C[O-])c1", "electron_affinity_kj_per_mol": 269.1}
{"radical": "N#CC[N]S(=O)(=O)c1cccc(CO)c1", "anion": "N#CC[N-]S(=O)(=O)c1cccc(CO)c1", "electron_affinity_kj_per_mol": 377.8}
{"radical": "CS(=O)(=O)C[N]C(=O)OCC#N", "anion": "CS(=O)(=O)C[N-]C(=O)OCC#N", "electron_affinity_kj_per_mol": 382.4}